Reaction thermochemistry (calculated, isolated molecules, 298.15 K, ±0.4 to 0.9 kcal/mol)

| reaction | type | reaction enthalpy (kcal/mol) |
| --- | --- | --- |
| O=[N+]([O-])c1ccc(Cl)nc1 + ClCl → O=[N+]([O-])c1ccc(Cl)nc1Cl + Cl | chlorination of the aromatic ring | -23.3 |
| O=[N+]([O-])c1ccc(Cl)nc1 + O[N+](=O)[O-] → O=[N+]([O-])c1cnc(Cl)c([N+](=O)[O-])c1 + O | nitration of the aromatic ring with nitric acid | -18.8 |
| O=[N+]([O-])c1ccc(Cl)nc1 + 3 [H][H] → Nc1ccc(Cl)nc1 + 2 O | reduction of the nitro group with hydrogen | -111.9 |
| O=[N+]([O-])c1ccc(Cl)nc1 + ClCl → O=[N+]([O-])c1cnc(Cl)c(Cl)c1 + Cl | chlorination of the aromatic ring | -25.3 |
| C#CCC=CCOC(C=C)C(C)(C)C + C → C#CCC=CCOC(C)C(C)(C)C + C=C | exchange of groups with methane | 5.8 |
| C#CCC=CCOC(C=C)C(C)(C)C + C=CC=C → C#CCC1CC=CCC1COC(C=C)C(C)(C)C | Diels-Alder reaction with 1,3-butadiene | -42.2 |
| C#CCC=CCOC(C=C)C(C)(C)C + O → C#CCC=CCOC(C(C)O)C(C)(C)C | addition of water to the C=C bond | -9.0 |
| C#CCC=CCOC(C=C)C(C)(C)C + ClCl → C#CCC=CCOC(C=C)C(C)(C)CCl + Cl | chlorination of a saturated carbon | -29.3 |
| NC(=O)COB(O)O + O → N + O=C(O)COB(O)O | hydrolysis of the C(=O)-N bond | 2.4 |
| NC(=O)COB(O)O + ClCl → NC(=O)C(Cl)OB(O)O + Cl | chlorination of a saturated carbon | -27.9 |
| NC(=O)COB(O)O + C → CC(N)=O + COB(O)O | exchange of groups with methane | 4.9 |
| NC(=O)COB(O)O + C → CCOB(O)O + NC=O | exchange of groups with methane | 7.7 |
| FCC1CN1 + ClCl → FCC1(Cl)CN1 + Cl | chlorination of a saturated carbon | -30.2 |
| FCC1CN1 + ClCl → FC(Cl)C1CN1 + Cl | chlorination of a saturated carbon | -30.3 |
| FCC1CN1 + C → CC1CN1 + CF | exchange of groups with methane | 5.0 |
| O=[N+]([O-])c1cncc(F)c1 + 3 [H][H] → Nc1cncc(F)c1 + 2 O | reduction of the nitro group with hydrogen | -113.1 |
| O=[N+]([O-])c1cncc(F)c1 + ClCl → O=[N+]([O-])c1cnc(Cl)c(F)c1 + Cl | chlorination of the aromatic ring | -27.9 |
| O=[N+]([O-])c1cncc(F)c1 + O[N+](=O)[O-] → O=[N+]([O-])c1cc(F)cnc1[N+](=O)[O-] + O | nitration of the aromatic ring with nitric acid | -18.2 |
| O=[N+]([O-])c1cncc(F)c1 + O[N+](=O)[O-] → O=[N+]([O-])c1cncc(F)c1[N+](=O)[O-] + O | nitration of the aromatic ring with nitric acid | -13.3 |
| CC(=O)NCCC(C)C(C)C + ClCl → CC(=O)NCC(Cl)C(C)C(C)C + Cl | chlorination of a saturated carbon | -32.3 |
| CC(=O)NCCC(C)C(C)C + O → CC(=O)O + CC(C)C(C)CCN | hydrolysis of the C(=O)-N bond | 6.8 |
| CC(=O)NCCC(C)C(C)C + C → CC + CC(=O)NCCCC(C)C | exchange of groups with methane | 2.8 |
| CC(=O)NCCC(C)C(C)C + C → CC(C)C(C)C + CCNC(C)=O | exchange of groups with methane | 2.8 |
| CC(=O)ON1CCC(C(=O)O)CC1 → CC(=O)ON1CCCCC1 + O=C=O | loss of carbon dioxide | -5.9 |
| CC(=O)ON1CCC(C(=O)O)CC1 + ClCl → O=C(CCl)ON1CCC(C(=O)O)CC1 + Cl | chlorination of a saturated carbon | -22.7 |
| CC(=O)ON1CCC(C(=O)O)CC1 + CO → COC(=O)C1CCN(OC(C)=O)CC1 + O | esterification with methanol | -4.8 |
| CC(=O)ON1CCC(C(=O)O)CC1 + C → CC + O=CON1CCC(C(=O)O)CC1 | exchange of groups with methane | 9.3 |
| C1CSC2SCNCC2C1 + OO → O=S1CCCC2CNCSC21 + O | oxidation of the sulfur atom with hydrogen peroxide | -50.1 |
| C1CSC2SCNCC2C1 + ClCl → ClC1CSC2SCNCC2C1 + Cl | chlorination of a saturated carbon | -31.8 |
| C1CSC2SCNCC2C1 + OO → O=S1CNCC2CCCSC21 + O | oxidation of the sulfur atom with hydrogen peroxide | -47.0 |
| C1CSC2SCNCC2C1 + ClCl → ClC1NCSC2SCCCC12 + Cl | chlorination of a saturated carbon | -34.2 |